Proton affinities (calculated, gas phase, 298.15 K, ±2 kJ/mol):

**O=C(O)C1CCC(C(F)(F)F)C1**

ion formed,atom,proton affinity (kJ/mol)
OC(=[OH+])C1CCC(C(F)(F)F)C1,O,821

**O=C(O)C1CCC(C2CC2)C1**

ion formed,atom,proton affinity (kJ/mol)
OC(=[OH+])C1CCC(C2CC2)C1,O,848

**O=C(O)C1CCC(Cc2ccccc2)C1**

ion formed,atom,proton affinity (kJ/mol)
OC(=[OH+])C1CCC(Cc2ccccc2)C1,O,862

**O=C(O)C1CCC(Cl)C1**

ion formed,atom,proton affinity (kJ/mol)
OC(=[OH+])C1CCC(Cl)C1,O,845
O=C([OH2+])C1CCC(Cl)C1,O,765

**O=C(O)C1CCC(F)C1**

ion formed,atom,proton affinity (kJ/mol)
OC(=[OH+])C1CCC(F)C1,O,847
O=C([OH2+])C1CCC(F)C1,O,769

**O=C(O)C1CCC(O)C1**

ion formed,atom,proton affinity (kJ/mol)
OC(=[OH+])C1CCC(O)C1,O,886